# Calculated deprotonation enthalpies of O=c1ccn(B(O)O)cc1 (gas phase, 298.15 K, ±0.02 eV)

ion formed	atom	deprotonation enthalpy (eV)
O=c1ccn(B([O-])O)cc1	O	14.303